# Conformers, calculated (isolated molecules, atoms numbered as in the SMILES, hydrogens last, from a machine-learned potential, ±0.1 kcal/mol)

## CC[C@H]1CCC[C@H](NC(=O)[C@H]2CCC[C@@H](S(C)(=O)=O)[C@@H](C)C2)C1

conformer	shape	ΔE (kcal/mol)
1	C1-C2-C3-C4 172°; C6-C7-N8-C9 81°; C7-N8-C9-O10 -3°; N8-C9-C11-C12 140°; C14-C15-S16-C17 -35°; C2 on C3 equatorial; N8 on C7 axial	0.00
2	C1-C2-C3-C4 64°; C6-C7-N8-C9 156°; C7-N8-C9-O10 -6°; N8-C9-C11-C12 132°; C14-C15-S16-C17 177°; C2 on C3 axial; N8 on C7 equatorial	0.52
3	C1-C2-C3-C4 175°; C6-C7-N8-C9 79°; C7-N8-C9-O10 3°; N8-C9-C11-C12 -97°; C14-C15-S16-C17 -180°; C2 on C3 axial; N8 on C7 equatorial	2.03
4	C1-C2-C3-C4 58°; C6-C7-N8-C9 154°; C7-N8-C9-O10 -5°; N8-C9-C11-C12 -71°; C14-C15-S16-C17 -67°; hydrogen bond N8-H···O18 2.29 Å	2.14
5	C1-C2-C3-C4 64°; C6-C7-N8-C9 163°; C7-N8-C9-O10 -4°; N8-C9-C11-C12 -95°; C14-C15-S16-C17 92°; C2 on C3 equatorial; N8 on C7 axial	2.87

## CC[C@H]1CCC[C@H](NC(=O)[C@@H]2CCC[C@@H](S(C)(=O)=O)[C@H](C)C2)C1

conformer	shape	ΔE (kcal/mol)
1	C1-C2-C3-C4 64°; C6-C7-N8-C9 81°; C7-N8-C9-O10 2°; N8-C9-C11-C12 -100°; C14-C15-S16-C17 -150°; C2 on C3 axial; N8 on C7 equatorial	0.00
2	C1-C2-C3-C4 175°; C6-C7-N8-C9 85°; C7-N8-C9-O10 5°; N8-C9-C11-C12 -107°; C14-C15-S16-C17 -160°; C2 on C3 axial; N8 on C7 equatorial	0.71
3	C1-C2-C3-C4 176°; C6-C7-N8-C9 -65°; C7-N8-C9-O10 4°; N8-C9-C11-C12 -133°; C14-C15-S16-C17 -42°; C2 on C3 axial; N8 on C7 equatorial	1.42
4	C1-C2-C3-C4 63°; C6-C7-N8-C9 79°; C7-N8-C9-O10 5°; N8-C9-C11-C12 -123°; C14-C15-S16-C17 70°; C2 on C3 axial; N8 on C7 equatorial	1.67
5	C1-C2-C3-C4 175°; C6-C7-N8-C9 -63°; C7-N8-C9-O10 -1°; N8-C9-C11-C12 -108°; C14-C15-S16-C17 -169°; C2 on C3 axial; N8 on C7 equatorial	1.76

## C=C[C@H](S/C=C\C#CC)c1ccc(N)cc1

conformer	shape	ΔE (kcal/mol)
1	C1-C2-C3-S4 -116°; C2-C3-S4-C5 59°; C3-S4-C5-C6 172°; C2-C3-C10-C11 60°; C12-C13-N14-H28 27°	0.00
2	C1-C2-C3-S4 -116°; C2-C3-S4-C5 59°; C3-S4-C5-C6 178°; C2-C3-C10-C11 62°; C12-C13-N14-H28 27°	0.05
3	C1-C2-C3-S4 -115°; C2-C3-S4-C5 60°; C3-S4-C5-C6 173°; C2-C3-C10-C11 -117°; C12-C13-N14-H28 157°	0.07
4	C1-C2-C3-S4 127°; C2-C3-S4-C5 172°; C3-S4-C5-C6 -175°; C2-C3-C10-C11 -107°; C12-C13-N14-H28 -26°	0.22
5	C1-C2-C3-S4 -110°; C2-C3-S4-C5 -173°; C3-S4-C5-C6 -176°; C2-C3-C10-C11 -111°; C12-C13-N14-H28 -156°	0.50

## C=Cc1ccnc(SC)n1

conformer	shape	ΔE (kcal/mol)
1	C1-C2-C3-C4 180°; N6-C7-S8-C9 -180°	0.00
2	C1-C2-C3-C4 180°; N6-C7-S8-C9 0°	0.04
3	C1-C2-C3-C4 2°; N6-C7-S8-C9 1°	0.72
4	C1-C2-C3-C4 -13°; N6-C7-S8-C9 -180°	0.93